# Calculated geometry and vibrations (isolated molecules, Å, at the energy minimum)

## C/C=C(/n1cnc(OCC)n1)S(=O)(=O)[C@]12CCC[C@H]1CON2, C13H20N4O4S

Frequencies (harmonic, cm-1): 23, 31, 43, 46, 75, 100, 105, 111, 124, 153, 181, 201, 212, 216, 229, 253, 261, 281, 299, 306, 329, 348, 373, 398, 414, 426, 448, 461, 514, 569, 583, 600, 624, 638, 653, 677, 703, 766, 772, 821, 836, 869, 876, 880, 887, 896, 899, 915, 928, 947, 976, 982, 1000, 1016, 1020, 1036, 1068, 1072, 1084, 1108, 1125, 1132, 1146, 1148, 1168, 1175, 1198, 1209, 1232, 1249, 1268, 1285, 1300, 1304, 1321, 1327, 1335, 1344, 1358, 1360, 1364, 1373, 1382, 1400, 1415, 1424, 1439, 1440, 1489, 1490, 1492, 1494, 1498, 1499, 1501, 1509, 1512, 1532, 1601, 1695, 3020, 3044, 3045, 3051, 3063, 3079, 3082, 3098, 3099, 3107, 3118, 3122, 3129, 3138, 3145, 3148, 3148, 3204, 3286, 3470
Zero-point energy: 215.6 kcal/mol
Entropy at 298.15 K (vibrations below 60 cm^-1 counted as 60): 621.9 J/(mol K)
Rotational constants (GHz): 0.425, 0.227, 0.187

42
C13H20N4O4S
C -4.11 0.92 0.18
C -3.09 0.04 -0.46
C -2.01 -0.56 0.05
N -1.11 -1.22 -0.83
C -0.58 -2.45 -0.78
N 0.24 -2.65 -1.79
C 0.18 -1.45 -2.44
O 0.86 -1.18 -3.55
C 1.94 -2.08 -3.86
C 3.13 -1.84 -2.96
N -0.61 -0.54 -1.92
S -1.48 -0.55 1.74
O -2.50 0.11 2.51
O -1.11 -1.90 2.07
C 0.07 0.44 1.84
C 0.12 1.19 3.18
C 0.97 2.41 2.84
C 0.44 2.83 1.47
C 0.23 1.51 0.73
C 1.47 0.99 -0.02
O 1.52 -0.39 0.27
N 1.26 -0.39 1.69
H -5.08 0.43 0.12
H -3.90 1.14 1.21
H -4.19 1.84 -0.40
H -3.21 -0.12 -1.53
H -0.82 -3.15 0.00
H 2.17 -1.87 -4.90
H 1.58 -3.10 -3.77
H 3.94 -2.52 -3.23
H 2.87 -2.02 -1.92
H 3.49 -0.82 -3.07
H 0.54 0.56 3.96
H -0.88 1.49 3.47
H 2.02 2.12 2.77
H 0.89 3.19 3.59
H 1.11 3.50 0.93
H -0.51 3.35 1.59
H -0.63 1.54 0.06
H 1.38 1.09 -1.10
H 2.37 1.49 0.34
H 1.03 -1.37 1.89

## C/C=C(\n1cnc(OCC)n1)S(=O)(=O)[C@]12CCC[C@H]1CON2, C13H20N4O4S

Frequencies (harmonic, cm-1): 20, 34, 44, 63, 76, 85, 95, 118, 126, 130, 164, 182, 209, 218, 224, 251, 259, 280, 284, 298, 325, 352, 366, 375, 394, 401, 452, 497, 540, 559, 580, 601, 610, 638, 653, 666, 765, 768, 778, 820, 837, 870, 879, 886, 898, 901, 911, 928, 935, 947, 982, 1000, 1005, 1018, 1019, 1055, 1068, 1070, 1086, 1107, 1126, 1141, 1149, 1150, 1167, 1169, 1188, 1209, 1230, 1233, 1265, 1282, 1286, 1302, 1305, 1323, 1336, 1344, 1349, 1357, 1365, 1371, 1380, 1404, 1413, 1434, 1434, 1446, 1484, 1490, 1491, 1493, 1494, 1498, 1508, 1511, 1520, 1537, 1592, 1705, 3022, 3041, 3044, 3052, 3054, 3064, 3078, 3084, 3097, 3103, 3108, 3119, 3134, 3138, 3141, 3142, 3156, 3192, 3279, 3474
Zero-point energy: 215.4 kcal/mol
Entropy at 298.15 K (vibrations below 60 cm^-1 counted as 60): 627.4 J/(mol K)
Rotational constants (GHz): 0.424, 0.211, 0.181

42
C13H20N4O4S
C -1.40 2.88 1.84
C -1.99 1.63 1.28
C -1.65 1.07 0.11
N -0.61 1.54 -0.70
C -0.60 1.84 -2.02
N 0.60 2.21 -2.41
C 1.32 2.11 -1.26
O 2.61 2.40 -1.27
C 3.28 2.26 -0.01
C 4.72 2.65 -0.22
N 0.66 1.71 -0.19
S -2.53 -0.36 -0.46
O -3.56 -0.61 0.51
O -2.87 -0.13 -1.84
C -1.39 -1.80 -0.45
C -2.18 -3.09 -0.24
C -1.15 -4.00 0.43
C -0.45 -3.06 1.42
C -0.31 -1.74 0.65
C 0.98 -1.61 -0.18
O 0.56 -1.08 -1.43
N -0.62 -1.88 -1.69
H -0.77 2.64 2.69
H -0.80 3.40 1.11
H -2.20 3.52 2.20
H -2.76 1.11 1.84
H -1.48 1.76 -2.63
H 2.78 2.89 0.73
H 3.18 1.22 0.32
H 4.79 3.68 -0.56
H 5.26 2.55 0.72
H 5.18 2.00 -0.96
H -2.57 -3.48 -1.18
H -3.02 -2.91 0.44
H -0.44 -4.35 -0.32
H -1.60 -4.86 0.91
H -1.09 -2.91 2.29
H 0.51 -3.44 1.76
H -0.43 -0.87 1.30
H 1.44 -2.59 -0.32
H 1.69 -0.90 0.24
H -1.09 -1.39 -2.44

## C/C=C(\n1cnc(OCC)n1)S(=O)(=O)[C@]12CCC[C@@H]1CON2, C13H20N4O4S

Frequencies (harmonic, cm-1): 29, 41, 56, 63, 75, 80, 100, 125, 131, 146, 162, 169, 182, 214, 220, 249, 252, 273, 280, 299, 304, 345, 357, 362, 371, 398, 480, 494, 509, 565, 570, 593, 616, 643, 651, 694, 720, 761, 765, 766, 818, 824, 856, 870, 881, 894, 904, 925, 932, 956, 987, 1002, 1015, 1018, 1020, 1041, 1067, 1071, 1103, 1112, 1140, 1146, 1158, 1176, 1183, 1188, 1204, 1216, 1227, 1232, 1244, 1274, 1281, 1290, 1308, 1323, 1336, 1344, 1345, 1354, 1366, 1377, 1397, 1412, 1423, 1428, 1431, 1443, 1482, 1487, 1490, 1494, 1501, 1508, 1512, 1520, 1532, 1550, 1602, 1708, 3022, 3044, 3053, 3058, 3068, 3072, 3080, 3088, 3103, 3108, 3127, 3134, 3134, 3136, 3141, 3148, 3157, 3199, 3286, 3478
Zero-point energy: 215.4 kcal/mol
Entropy at 298.15 K (vibrations below 60 cm^-1 counted as 60): 630.6 J/(mol K)
Rotational constants (GHz): 0.449, 0.195, 0.177

42
C13H20N4O4S
C 2.67 2.47 -1.06
C 1.87 1.47 -1.82
C 0.67 1.00 -1.46
N 0.02 1.36 -0.26
C -1.20 1.89 -0.07
N -1.45 2.05 1.21
C -0.30 1.58 1.78
O -0.09 1.54 3.10
C -1.19 1.99 3.91
C -0.74 1.86 5.34
N 0.63 1.15 0.95
S -0.19 -0.12 -2.54
O 0.44 0.00 -3.83
O -1.58 0.19 -2.40
C 0.07 -1.91 -2.08
C -1.25 -2.61 -2.37
C -2.05 -2.43 -1.03
C -1.05 -1.89 0.03
C 0.28 -2.24 -0.62
C 1.70 -1.78 -0.37
O 2.29 -1.75 -1.69
N 1.32 -2.37 -2.62
H 3.02 3.25 -1.74
H 2.11 2.91 -0.24
H 3.55 1.98 -0.64
H 2.28 1.06 -2.73
H -1.86 2.12 -0.89
H -2.06 1.38 3.69
H -1.42 3.02 3.65
H -1.54 2.20 6.00
H -0.51 0.82 5.58
H 0.14 2.46 5.53
H -1.79 -2.21 -3.22
H -1.02 -3.66 -2.56
H -2.46 -3.39 -0.72
H -2.87 -1.74 -1.17
H -1.18 -2.37 1.00
H -1.17 -0.82 0.18
H 0.32 -3.33 -0.64
H 1.78 -0.78 0.06
H 2.26 -2.48 0.25
H 1.54 -1.87 -3.49

## COC(=O)c1n[nH]cc1C, C6H8N2O2

Frequencies (harmonic, cm-1): 48, 115, 139, 147, 161, 226, 268, 282, 345, 425, 506, 553, 645, 679, 694, 804, 808, 829, 954, 1003, 1017, 1070, 1088, 1142, 1185, 1205, 1230, 1302, 1335, 1400, 1430, 1463, 1487, 1495, 1496, 1497, 1508, 1534, 1612, 1771, 3052, 3064, 3126, 3132, 3144, 3180, 3266, 3680
Zero-point energy: 89.4 kcal/mol
Entropy at 298.15 K (vibrations below 60 cm^-1 counted as 60): 404.4 J/(mol K)
Rotational constants (GHz): 2.574, 1.007, 0.731

18
C6H8N2O2
C -3.09 1.24 -0.65
O -2.12 0.61 0.19
C -0.93 0.44 -0.39
O -0.68 0.78 -1.53
C 0.06 -0.20 0.49
N -0.24 -0.56 1.74
N 0.89 -1.10 2.19
C 1.90 -1.09 1.29
C 1.40 -0.51 0.14
C 2.12 -0.27 -1.14
H -3.99 1.32 -0.04
H -3.27 0.64 -1.54
H -2.75 2.23 -0.95
H 0.91 -1.45 3.13
H 2.87 -1.49 1.51
H 1.64 -0.80 -1.96
H 3.15 -0.60 -1.07
H 2.11 0.79 -1.41

## C#C[C@]1(O)Cc2noc(S(N)(=O)=O)c2[C@H](S(=O)(=O)NC(C)(C)C)C1, C13H19N3O6S2

Frequencies (harmonic, cm-1): 28, 41, 51, 56, 72, 90, 97, 108, 124, 138, 170, 178, 186, 212, 225, 235, 250, 281, 283, 291, 298, 317, 321, 325, 338, 350, 365, 369, 376, 381, 393, 431, 438, 468, 478, 490, 504, 514, 538, 556, 566, 597, 606, 617, 653, 659, 674, 678, 696, 747, 756, 777, 785, 853, 892, 906, 921, 924, 939, 950, 955, 970, 1011, 1018, 1033, 1062, 1064, 1076, 1117, 1120, 1125, 1173, 1190, 1207, 1210, 1242, 1244, 1254, 1265, 1274, 1290, 1328, 1336, 1351, 1366, 1404, 1406, 1409, 1426, 1441, 1445, 1467, 1473, 1481, 1484, 1493, 1500, 1513, 1517, 1533, 1544, 1592, 1657, 2172, 3033, 3038, 3042, 3062, 3084, 3108, 3113, 3117, 3119, 3120, 3131, 3136, 3140, 3152, 3459, 3487, 3566, 3632, 3817
Zero-point energy: 208.9 kcal/mol
Entropy at 298.15 K (vibrations below 60 cm^-1 counted as 60): 679.0 J/(mol K)
Rotational constants (GHz): 0.235, 0.225, 0.137

43
C13H19N3O6S2
C -4.49 2.93 -0.18
C -3.62 2.23 -0.62
C -2.57 1.37 -1.19
O -1.97 1.99 -2.32
C -3.19 0.01 -1.59
C -2.09 -0.79 -2.18
N -2.20 -1.57 -3.22
O -0.90 -2.01 -3.49
C -0.06 -1.45 -2.60
S 1.66 -1.77 -2.76
N 1.96 -3.13 -1.93
O 2.28 -0.70 -2.06
O 1.91 -2.04 -4.13
C -0.76 -0.68 -1.72
C -0.37 0.16 -0.55
S -0.09 -0.94 0.85
O -1.37 -1.43 1.27
O 0.93 -1.87 0.46
N 0.43 0.05 2.02
C 1.85 0.34 2.34
C 1.79 1.45 3.39
C 2.56 -0.88 2.92
C 2.57 0.85 1.10
C -1.45 1.19 -0.16
H -5.26 3.55 0.22
H -2.65 2.19 -2.97
H -3.60 -0.47 -0.70
H -4.00 0.16 -2.30
H 1.70 -3.04 -0.95
H 1.62 -3.96 -2.40
H 0.60 0.63 -0.74
H -0.17 -0.05 2.83
H 1.29 2.33 2.99
H 1.26 1.11 4.28
H 2.80 1.73 3.69
H 3.57 -0.61 3.22
H 2.03 -1.24 3.80
H 2.61 -1.68 2.19
H 2.09 1.75 0.72
H 3.60 1.11 1.37
H 2.62 0.10 0.32
H -0.99 2.16 -0.00
H -1.92 0.89 0.77

## C#C[C@]1(O)Cc2noc(S(N)(=O)=O)c2[C@@H](S(=O)(=O)NC(C)(C)C)C1, C13H19N3O6S2

Frequencies (harmonic, cm-1): 29, 36, 48, 62, 77, 93, 106, 131, 144, 148, 176, 186, 201, 206, 230, 240, 251, 259, 279, 293, 303, 305, 319, 325, 338, 353, 359, 366, 389, 399, 403, 414, 453, 468, 487, 496, 512, 532, 560, 565, 581, 600, 621, 637, 651, 660, 667, 683, 714, 731, 751, 777, 796, 828, 888, 914, 932, 940, 940, 947, 968, 970, 1016, 1027, 1045, 1063, 1065, 1083, 1116, 1124, 1135, 1178, 1190, 1198, 1210, 1235, 1247, 1249, 1270, 1276, 1287, 1310, 1335, 1364, 1375, 1391, 1401, 1406, 1426, 1432, 1439, 1475, 1479, 1486, 1491, 1497, 1498, 1510, 1518, 1530, 1532, 1598, 1642, 2168, 3034, 3037, 3045, 3061, 3076, 3093, 3112, 3116, 3120, 3121, 3127, 3130, 3144, 3151, 3456, 3457, 3511, 3621, 3824
Zero-point energy: 209.1 kcal/mol
Entropy at 298.15 K (vibrations below 60 cm^-1 counted as 60): 671.2 J/(mol K)
Rotational constants (GHz): 0.250, 0.220, 0.147

43
C13H19N3O6S2
C 2.59 0.31 -3.08
C 2.15 -0.71 -2.61
C 1.58 -1.95 -2.04
O 2.57 -2.95 -1.95
C 0.41 -2.44 -2.90
C -0.72 -1.48 -2.76
N -1.64 -1.30 -3.67
O -2.45 -0.28 -3.19
C -1.97 0.12 -2.00
S -2.84 1.45 -1.24
N -4.03 0.80 -0.37
O -3.43 2.23 -2.27
O -1.90 2.01 -0.33
C -0.88 -0.60 -1.64
C 0.08 -0.58 -0.49
S -0.74 -0.69 1.16
O -2.13 -0.92 0.89
O 0.01 -1.64 1.92
N -0.62 0.74 1.88
C 0.55 1.24 2.64
C 0.28 2.73 2.81
C 0.61 0.56 4.00
C 1.87 1.04 1.89
C 1.09 -1.72 -0.61
H 2.99 1.20 -3.49
H 3.04 -3.00 -2.78
H 0.70 -2.53 -3.95
H 0.13 -3.42 -2.53
H -4.81 0.49 -0.94
H -3.69 0.12 0.30
H 0.60 0.38 -0.48
H -1.15 1.44 1.37
H -0.65 2.89 3.35
H 0.23 3.23 1.85
H 1.09 3.19 3.39
H 0.78 -0.51 3.90
H -0.33 0.71 4.53
H 1.42 1.00 4.59
H 2.68 1.46 2.48
H 2.08 -0.01 1.74
H 1.85 1.55 0.93
H 0.64 -2.66 -0.28
H 1.95 -1.53 0.02